Distorted molecules, computed positions (Å), relaxed positions (Å), forces (eV/Å, ±0.009) and work on the way back, half of force times distance (eV). Atoms in the order of the SMILES, hydrogens last

**CC(=O)C[C@@H]1C[C@@H]1Oc1ccccc1**

28
positions, relaxed positions, forces, work
C 1.40 -1.55 -1.60 1.39 -1.48 -1.64 0.54 3.01 -2.85 0.16
C 0.30 -1.92 -0.74 0.25 -1.90 -0.74 -1.83 0.30 0.20 0.05
O 0.41 -2.65 0.19 0.40 -2.68 0.17 0.54 -1.18 1.42 0.00
C -1.10 -1.37 -1.03 -1.10 -1.29 -1.06 0.27 4.40 -2.89 0.22
C -1.99 -1.13 0.12 -1.99 -1.18 0.15 -0.11 -1.92 0.34 0.05
C -3.26 -0.28 0.10 -3.24 -0.33 0.09 0.75 -1.18 0.51 0.03
C -2.07 0.14 0.85 -2.07 0.13 0.88 0.47 0.89 -0.01 0.00
O -1.37 1.25 0.30 -1.40 1.24 0.35 -2.05 -0.65 0.52 0.05
C -0.09 1.33 0.63 -0.05 1.31 0.57 2.35 -0.97 1.17 0.02
C 0.60 2.34 -0.04 0.62 2.35 -0.08 1.73 -1.12 1.37 -0.02
C 1.98 2.51 0.12 1.99 2.49 0.07 -2.10 -5.00 3.43 -0.05
C 2.74 1.60 0.91 2.70 1.60 0.87 -2.22 1.23 -1.39 0.07
C 1.99 0.57 1.46 2.03 0.57 1.52 1.28 -1.43 2.71 0.11
C 0.62 0.39 1.51 0.65 0.42 1.38 -0.28 4.65 -4.30 0.35
H 1.73 -0.47 -1.41 1.65 -0.45 -1.40 -0.72 -1.07 0.13 0.02
H 2.30 -2.09 -1.46 2.25 -2.12 -1.47 0.47 -0.97 0.08 0.00
H 1.09 -1.48 -2.71 1.09 -1.51 -2.68 0.49 -0.48 1.67 0.03
H -0.98 -0.25 -1.49 -0.97 -0.32 -1.53 0.14 -2.48 0.49 0.08
H -1.57 -1.93 -1.86 -1.57 -1.94 -1.80 0.19 -0.05 0.47 0.01
H -1.97 -2.06 0.66 -2.02 -2.06 0.77 -0.56 -0.01 0.98 0.07
H -3.44 0.19 -0.81 -3.41 0.20 -0.84 -0.33 0.98 -1.48 0.02
H -4.12 -0.62 0.63 -4.12 -0.66 0.61 -0.28 -0.17 0.23 0.00
H -2.14 0.11 1.93 -2.12 0.13 1.96 0.22 0.27 0.24 0.01
H 0.11 2.96 -0.70 0.05 3.02 -0.70 -1.27 1.21 -1.23 0.07
H 2.44 3.18 -0.40 2.50 3.29 -0.44 2.71 4.39 -3.05 0.38
H 3.79 1.76 1.02 3.77 1.71 0.99 0.14 -0.41 0.15 0.01
H 2.55 -0.11 2.10 2.57 -0.13 2.14 0.10 -0.13 -0.23 0.00
H 0.06 -0.38 1.88 0.15 -0.40 1.87 -0.63 -2.11 1.33 -0.01

Sum of the work: 1.74 eV. Energy above the relaxed shape: 1.74 eV

**CC#Cc1cccc(C(C)C)c1**

26
positions, relaxed positions, forces, work
C -0.45 -2.83 -4.13 -0.45 -2.83 -4.13 0.02 0.00 0.01 0.00
C 0.01 -2.06 -2.98 0.01 -2.06 -2.98 0.00 -0.01 -0.01 0.00
C 0.40 -1.43 -2.02 0.40 -1.43 -2.02 0.20 -0.14 -0.18 0.00
C 0.87 -0.68 -0.90 0.87 -0.68 -0.90 -2.28 0.48 0.46 0.00
C 2.24 -0.58 -0.62 2.24 -0.58 -0.62 -0.30 0.18 0.24 0.00
C 2.67 0.14 0.47 2.67 0.14 0.47 0.01 -0.03 -0.04 0.00
C 1.75 0.78 1.30 1.75 0.78 1.30 -0.28 -0.20 -0.32 0.00
C 0.39 0.70 1.05 0.39 0.70 1.05 -1.86 -0.77 -1.30 0.00
C -0.61 1.39 1.95 -0.61 1.39 1.95 0.15 0.10 0.15 0.00
C -1.55 0.39 2.62 -1.55 0.39 2.62 0.01 0.00 0.01 0.00
C -1.40 2.46 1.20 -1.40 2.46 1.20 -0.01 0.02 0.03 0.00
C -0.17 -0.04 -0.08 -0.04 -0.03 -0.06 10.86 0.84 2.31 0.73
H -0.12 -2.36 -5.06 -0.12 -2.36 -5.06 0.00 0.00 0.00 0.00
H -0.06 -3.84 -4.10 -0.06 -3.84 -4.10 -0.01 0.01 0.00 0.00
H -1.54 -2.88 -4.14 -1.54 -2.88 -4.14 -0.02 -0.01 -0.01 0.00
H 2.94 -1.08 -1.27 2.94 -1.08 -1.27 -0.07 -0.01 -0.02 0.00
H 3.73 0.22 0.68 3.73 0.22 0.68 0.02 0.00 0.00 0.00
H 2.10 1.35 2.16 2.10 1.35 2.16 -0.07 0.00 -0.01 0.00
H -0.03 1.89 2.74 -0.03 1.89 2.74 -0.03 0.03 0.04 0.00
H -0.99 -0.36 3.18 -0.99 -0.36 3.18 -0.01 0.00 -0.01 0.00
H -2.15 -0.13 1.87 -2.15 -0.13 1.87 0.00 0.00 0.01 0.00
H -2.22 0.90 3.31 -2.22 0.90 3.31 -0.01 0.00 0.01 0.00
H -2.00 2.00 0.41 -2.00 2.00 0.41 0.00 0.00 -0.01 0.00
H -0.74 3.19 0.74 -0.74 3.19 0.74 0.00 0.00 0.00 0.00
H -2.08 2.98 1.87 -2.08 2.98 1.87 0.01 -0.01 -0.01 0.00
H -1.10 -0.11 -0.28 -1.10 -0.11 -0.28 -6.32 -0.50 -1.36 0.00

Sum of the work: 0.73 eV. Energy above the relaxed shape: 0.67 eV